# Enthalpies of isomers (computed, gas phase, 298.15 K)

## C16H24FN2O2PS (±1.4 kJ/mol)

| isomer | relative enthalpy (kJ/mol) |
| --- | --- |
| CP(C)c1c(N[C@H]2CC[C@H]3CCC[C@H]32)ccc(F)c1S(N)(=O)=O | 0 |
| CP(C)c1c(N[C@H]2CC[C@@H]3CCC[C@@H]32)ccc(F)c1S(N)(=O)=O | 1 |
| CP(C)c1c(N[C@H]2CC[C@H]3CCC[C@@H]32)ccc(F)c1S(N)(=O)=O | 34 |
| CP(C)c1c(N[C@H]2CC[C@@H]3CCC[C@H]32)ccc(F)c1S(N)(=O)=O | 35 |

## C8H12O2 (±0.8 kJ/mol)

| isomer | relative enthalpy (kJ/mol) |
| --- | --- |
| C=C[C@H]1CCC[C@@H]1C(=O)O | 0 |
| C=C[C@H]1CCC[C@H]1C(=O)O | 4 |

## C10H19NO (±0.9 kJ/mol)

| isomer | relative enthalpy (kJ/mol) |
| --- | --- |
| CC(C)[C@H]1CCCNC[C@@H]1C=O | 0 |
| CC(C)[C@H]1CCCNC[C@H]1C=O | 2 |

## C9H14SSi (±2 kJ/mol)

| isomer | relative enthalpy (kJ/mol) |
| --- | --- |
| C[Si](C)(C)c1ccc(S)cc1 | 0 |
| [SiH3][C@H]1CC[C@@H](c2cccs2)C1 | 147 |

## C10H9NO4 (±3 kJ/mol)

| isomer | relative enthalpy (kJ/mol) |
| --- | --- |
| CC(=O)OC(=O)CC(=O)c1ccncc1 | 0 |
| O=C(O)c1cccc(/C=C/C[N+](=O)[O-])c1 | 250 |
| O=CC[C@H](C=O)c1ccc([N+](=O)[O-])cc1 | 325 |

## C7H5F3N2O (±2 kJ/mol)

| isomer | relative enthalpy (kJ/mol) |
| --- | --- |
| C=Cc1cnnc(C(F)(F)F)c1O | 0 |
| C=Cc1cnncc1OC(F)(F)F | 15 |
| C#Cn1cnc(OC(F)(F)F)c1C | 51 |